Computed enthalpies of isomers of C7H12N2O2Si (gas phase, 298.15 K, from a machine-learned potential, ±0.5 kcal/mol)

isomer: ΔH relative to the lowest isomer listed (kcal/mol)
C[Si](C)(C)CC(=O)O/N=C\C#N: 0.0
C[Si](C)(C)/C=N/OC(=O)CC#N: 0.9